Acidities (calculated, gas phase, 298.15 K, ±2 kJ/mol)

CNc1ncc2c(n1)CCCCO2

{"ion_formed": "C[N-]c1ncc2c(n1)CCCCO2", "atom": "N", "deprotonation_enthalpy_kj_per_mol": 1518.7}

O=C(O)CCC(Cl)CCc1ccccc1

{"ion_formed": "O=C([O-])CCC(Cl)CCc1ccccc1", "atom": "O", "deprotonation_enthalpy_kj_per_mol": 1408.8}
{"ion_formed": "O=C(O)[CH-]CC(Cl)CCc1ccccc1", "atom": "C", "deprotonation_enthalpy_kj_per_mol": 1502.9}

Nc1ccc2cc(Cc3ccccc3)oc2c1

{"ion_formed": "[NH-]c1ccc2cc(Cc3ccccc3)oc2c1", "atom": "N", "deprotonation_enthalpy_kj_per_mol": 1524.0}

O=C(CC(F)(F)F)NCCl

{"ion_formed": "O=C(CC(F)(F)F)[N-]CCl", "atom": "N", "deprotonation_enthalpy_kj_per_mol": 1423.9}
{"ion_formed": "O=C([CH-]C(F)(F)F)NCCl", "atom": "C", "deprotonation_enthalpy_kj_per_mol": 1447.0}

O=C(O)OCB(O)O

{"ion_formed": "O=C([O-])OCB(O)O", "atom": "O", "deprotonation_enthalpy_kj_per_mol": 1378.1}
{"ion_formed": "O=C(O)OCB([O-])O", "atom": "O", "deprotonation_enthalpy_kj_per_mol": 1481.6}

C(=NC12CCCCC1NCCC2)c1ccncc1

{"ion_formed": "C(=NC12CCCCC1[N-]CCC2)c1ccncc1", "atom": "N", "deprotonation_enthalpy_kj_per_mol": 1571.3}

CC(C)(C)c1cc(F)n[nH]1

{"ion_formed": "CC(C)(C)c1cc(F)n[n-]1", "atom": "N", "deprotonation_enthalpy_kj_per_mol": 1451.1}

C#CC(C)CBr

{"ion_formed": "[C-]#CC(C)CBr", "atom": "C", "deprotonation_enthalpy_kj_per_mol": 1554.0}